Proton affinities, computed (gas phase, 298.15 K, ±1.9 kJ/mol)

CSCC(=C=O)C(C)C

ion formed: atom, proton affinity (kJ/mol)
C[SH+]CC(=C=O)C(C)C: S, 840
CSCC(=C=[OH+])C(C)C: O, 724

Sc1cncc(Br)c1

Sc1c[nH+]cc(Br)c1: N, 906
[SH2+]c1cncc(Br)c1: S, 748

C=CN1CCC(O)C1

C=C[NH+]1CCC(O)C1: N, 937